**Reaction energies (calculated, isolated molecules, 298.15 K, from a machine-learned potential, ±0.6 kcal/mol)**

reaction: type, ΔH (kcal/mol), Gibbs energy of reaction (kcal/mol), log10 K
CCCOC(=O)NC + O (water) ⇌ CCCOC(=O)O + CN (methylamine): hydrolysis of the C(=O)-N bond, 8.5, 8.2, -6.0
CCCOC(=O)NC + C (methane) ⇌ CC (ethane) + CCOC(=O)NC: exchange of groups with methane, 2.5, 1.8, -1.3
CCCOC(=O)NCBr + Cl (hydrogen chloride) ⇌ CCCOC(=O)NCCl + Br (hydrogen bromide): exchange of bromine for chlorine, 1.5, 1.0, -0.7
CCCOC(=O)NCBr + N (ammonia) ⇌ CCCOC(=O)NCN + Br (hydrogen bromide): exchange of bromine for amino, 1.4, 1.3, -1.0
CCCOC(=O)NCC + O (water) ⇌ CCCOC(=O)O + CCN (ethylamine): hydrolysis of the C(=O)-N bond, 8.8, 7.8, -5.7
CCCOC(=O)NCC + ClCl (chlorine) ⇌ CCNC(=O)OC(Cl)CC + Cl (hydrogen chloride): chlorination of a saturated carbon, -31.8, -31.2, 22.8
CCCOC(=O)NCC(C)(C)C + ClCl (chlorine) ⇌ CCCOC(=O)NC(Cl)C(C)(C)C + Cl (hydrogen chloride): chlorination of a saturated carbon, -31.2, -30.3, 22.2
CCCOC(=O)NCC(C)(C)C + O (water) ⇌ CC(C)(C)CNC(=O)O + CCCO (1-propanol): hydrolysis of the C(=O)-O bond, 4.2, 2.2, -1.6